# Bond lengths and angles (computed, isolated molecules, atoms numbered as in the SMILES, hydrogens last)

## COc1ccc(CCCSC)cc1

bond: length (Å)
- C1-O2: 1.413
- O2-C3: 1.361
- C3:C4: 1.390
- C4:C5: 1.397
- C5:C6: 1.389
- C6-C7: 1.504
- C7-C8: 1.531
- C8-C9: 1.524
- C9-S10: 1.808
- S10-C11: 1.800
- C6:C12: 1.399
- C12:C13: 1.383
- C13:C3: 1.397
- C1-H14: 1.092
- C1-H15: 1.092
- C1-H16: 1.085
- C4-H17: 1.079
- C5-H18: 1.083
- C7-H19: 1.090
- C7-H20: 1.092
- C8-H21: 1.092
- C8-H22: 1.094
- C9-H23: 1.090
- C9-H24: 1.091
- C11-H25: 1.088
- C11-H26: 1.089
- C11-H27: 1.087
- C12-H28: 1.083
- C13-H29: 1.081

angle: value (degrees)
- C1-O2-C3: 116.8
- O2-C3-C4: 124.6
- O2-C3-C13: 115.8
- C4-C3-C13: 119.7
- C3-C4-C5: 119.5
- C4-C5-C6: 121.7
- C5-C6-C7: 121.5
- C5-C6-C12: 117.8
- C7-C6-C12: 120.7
- C6-C7-C8: 112.5
- C7-C8-C9: 113.9
- C8-C9-S10: 115.4
- C9-S10-C11: 99.8
- C6-C12-C13: 121.4

## O=Cc1cc2ccc(Cc3ccccc3)cc2o1

bond: length (Å)
- O1=C2: 1.211
- C2-C3: 1.460
- C3:C4: 1.359
- C4:C5: 1.432
- C5:C6: 1.403
- C6:C7: 1.380
- C7:C8: 1.413
- C8-C9: 1.509
- C9-C10: 1.510
- C10:C11: 1.392
- C11:C12: 1.393
- C12:C13: 1.389
- C13:C14: 1.393
- C14:C15: 1.388
- C8:C16: 1.387
- C16:C17: 1.389
- C17:O18: 1.359
- O18:C3: 1.375
- C17:C5: 1.397
- C15:C10: 1.396
- C2-H19: 1.101
- C4-H20: 1.076
- C6-H21: 1.081
- C7-H22: 1.082
- C9-H23: 1.092
- C9-H24: 1.092
- C11-H25: 1.083
- C12-H26: 1.081
- C13-H27: 1.081
- C14-H28: 1.081
- C15-H29: 1.083
- C16-H30: 1.081

angle: value (degrees)
- O1-C2-C3: 123.1
- C2-C3-C4: 131.9
- C2-C3-O18: 116.1
- C4-C3-O18: 112.0
- C3-C4-C5: 105.9
- C4-C5-C6: 135.7
- C4-C5-C17: 105.6
- C6-C5-C17: 118.7
- C5-C6-C7: 118.3
- C6-C7-C8: 122.1
- C7-C8-C9: 119.3
- C7-C8-C16: 120.2
- C9-C8-C16: 120.5
- C8-C9-C10: 113.2

## O=[N+]([O-])c1ccc([C@H](Br)CCS)cc1

bond: length (Å)
- O1=N2: 1.222
- N2-O3: 1.222
- N2-C4: 1.469
- C4:C5: 1.384
- C5:C6: 1.390
- C6:C7: 1.393
- C7-C8: 1.499
- C8-Br9: 1.962
- C8-C10: 1.522
- C10-C11: 1.524
- C11-S12: 1.815
- C7:C13: 1.397
- C13:C14: 1.385
- C14:C4: 1.388
- C5-H15: 1.078
- C6-H16: 1.081
- C8-H17: 1.085
- C10-H18: 1.092
- C10-H19: 1.091
- C11-H20: 1.088
- C11-H21: 1.090
- S12-H22: 1.338
- C13-H23: 1.082
- C14-H24: 1.078

angle: value (degrees)
- O1-N2-O3: 124.9
- O1-N2-C4: 117.6
- O3-N2-C4: 117.5
- N2-C4-C5: 118.8
- N2-C4-C14: 118.8
- C5-C4-C14: 122.4
- C4-C5-C6: 118.4
- C5-C6-C7: 120.7
- C6-C7-C8: 119.4
- C6-C7-C13: 119.4
- C8-C7-C13: 121.1
- C7-C8-Br9: 110.0
- C7-C8-C10: 113.6
- Br9-C8-C10: 108.4

## O=C(CC1CCC1)SCC(F)(F)F

bond: length (Å)
- O1=C2: 1.204
- C2-C3: 1.506
- C3-C4: 1.522
- C4-C5: 1.543
- C5-C6: 1.545
- C6-C7: 1.545
- C2-S8: 1.789
- S8-C9: 1.794
- C9-C10: 1.508
- C10-F11: 1.337
- C10-F12: 1.339
- C10-F13: 1.333
- C7-C4: 1.546
- C3-H14: 1.091
- C3-H15: 1.092
- C4-H16: 1.091
- C5-H17: 1.091
- C5-H18: 1.088
- C6-H19: 1.088
- C6-H20: 1.087
- C7-H21: 1.091
- C7-H22: 1.087
- C9-H23: 1.086
- C9-H24: 1.089

angle: value (degrees)
- O1-C2-C3: 124.2
- O1-C2-S8: 123.3
- C3-C2-S8: 112.5
- C2-C3-C4: 109.4
- C3-C4-C5: 118.4
- C3-C4-C7: 119.2
- C5-C4-C7: 88.2
- C4-C5-C6: 88.0
- C5-C6-C7: 88.2
- C6-C7-C4: 87.9
- C2-S8-C9: 99.0
- S8-C9-C10: 112.6
- C9-C10-F11: 112.0
- C9-C10-F12: 110.0